Reaction enthalpies from bond strengths, computed (gas phase, 298.15 K, bond dissociation enthalpies in kJ/mol, from a machine-learned potential, ±2 kJ/mol):

N#Cc1ncsn1 + chlorine, ClCl -> hydrogen chloride, Cl + N#Cc1nsc(Cl)n1; broken H-C in N#Cc1ncsn1 476.7, Cl-Cl in chlorine, ClCl 242.0; formed H-Cl in hydrogen chloride, Cl 431.1, C-Cl in N#Cc1nsc(Cl)n1 394.1; ΔH 718.7 - 825.2 = -106.5 kJ/mol